Computed acidities (gas phase, 298.15 K, from a machine-learned potential, ±0.02 eV)

**CC(CN)CC(N)=O**

ion formed: atom; deprotonation enthalpy (eV)
CC(CN)CC([NH-])=O: N; 15.510
CC([CH-]C(N)=O)CN: C; 16.136

**CC(CN)CCC#N**

CC(CN)C[CH-]C#N: C; 16.142
CC(C[NH-])CCC#N: N; 16.613

**CC(CN)CCCO**

CC(CN)CCC[O-]: O; 15.993

**CC(CN)CCN**

CC(C[NH-])CCN: N; 16.841
CC(CN)CC[NH-]: N; 17.061

**CC(CN)CF**

CC(C[NH-])CF: N; 16.919

**CC(CN)CN**

CC(C[NH-])CN: N; 16.871

**CC(CN)CS**

CC(CN)C[S-]: S; 15.241

**CC(CN)CS(C)(=O)=O**

[CH2-]S(=O)(=O)CC(C)CN: C; 15.823
CC([CH-]S(C)(=O)=O)CN: C; 15.872
CC(C[NH-])CS(C)(=O)=O: N; 16.398

**CC(CN)S(C)=O**

[CH2-]S(=O)C(C)CN: C; 16.098
C[C-](CN)S(C)=O: C; 16.277
CC(C[NH-])S(C)=O: N; 16.549

**CC(CN)c1ccco1**

CC(C[NH-])c1ccco1: N; 16.984

**CC(CN)c1cccs1**

CC(C[NH-])c1cccs1: N; 16.817